## Conformers of NC[C@]1(C(=O)Nc2ccccc2)CC[C@@H](O)c2ccccc21, calculated (gas phase, atoms numbered as in the SMILES, hydrogens last, ±0.4 kJ/mol)

| conformer | shape | relative energy (kJ/mol) |
| --- | --- | --- |
| 1 | H23-N1-C2-C3 -172°; N1-C2-C3-C4 65°; C2-C3-C4-O5 156°; C3-C4-N6-C7 -175°; C4-N6-C7-C8 -3°; hydrogen bond N6-H···N1 1.92 Å | 0.0 |
| 2 | H23-N1-C2-C3 -65°; N1-C2-C3-C4 -66°; C2-C3-C4-O5 -157°; C3-C4-N6-C7 176°; C4-N6-C7-C8 -174°; hydrogen bond N6-H···N1 1.91 Å | 1.4 |
| 3 | H23-N1-C2-C3 64°; N1-C2-C3-C4 60°; C2-C3-C4-O5 3°; C3-C4-N6-C7 -178°; C4-N6-C7-C8 176°; hydrogen bond N1-H···O5 2.25 Å; hydrogen bond N6-H···O16 2.21 Å | 2.8 |
| 4 | H23-N1-C2-C3 66°; N1-C2-C3-C4 66°; C2-C3-C4-O5 -14°; C3-C4-N6-C7 -180°; C4-N6-C7-C8 -11°; hydrogen bond N1-H···O5 2.24 Å | 3.3 |
| 5 | H23-N1-C2-C3 -61°; N1-C2-C3-C4 -63°; C2-C3-C4-O5 -10°; C3-C4-N6-C7 179°; C4-N6-C7-C8 0° | 4.3 |